Calculated conformers (gas phase, atoms numbered as in the SMILES, hydrogens last, machine-learned potential, ±0.4 kJ/mol)

**C=C/C=C(/OC(C)=O)C(=O)c1cccs1**

conformer: shape, energy above the lowest (kJ/mol)
1: C1-C2-C3-C4 -179°; C3-C4-O5-C6 127°; C4-O5-C6-C7 176°; C3-C4-C9-O10 -33°; C4-C9-C11-C12 -17°, 0.00
2: C1-C2-C3-C4 179°; C3-C4-O5-C6 135°; C4-O5-C6-C7 170°; C3-C4-C9-O10 130°; C4-C9-C11-C12 -19°, 0.41
3: C1-C2-C3-C4 180°; C3-C4-O5-C6 -123°; C4-O5-C6-C7 180°; C3-C4-C9-O10 30°; C4-C9-C11-C12 -172°, 2.52
4: C1-C2-C3-C4 -179°; C3-C4-O5-C6 137°; C4-O5-C6-C7 172°; C3-C4-C9-O10 128°; C4-C9-C11-C12 160°, 4.31
5: C1-C2-C3-C4 178°; C3-C4-O5-C6 59°; C4-O5-C6-C7 -179°; C3-C4-C9-O10 42°; C4-C9-C11-C12 21°, 7.97

**C=C/C=C(\OC(C)=O)C(=O)c1cccs1**

1: C1-C2-C3-C4 179°; C3-C4-O5-C6 133°; C4-O5-C6-C7 168°; C3-C4-C9-O10 145°; C4-C9-C11-C12 -24°, 0.00
2: C1-C2-C3-C4 180°; C3-C4-O5-C6 123°; C4-O5-C6-C7 176°; C3-C4-C9-O10 -25°; C4-C9-C11-C12 -20°, 3.85
3: C1-C2-C3-C4 179°; C3-C4-O5-C6 118°; C4-O5-C6-C7 180°; C3-C4-C9-O10 -22°; C4-C9-C11-C12 171°, 5.55
4: C1-C2-C3-C4 -179°; C3-C4-O5-C6 98°; C4-O5-C6-C7 166°; C3-C4-C9-O10 -157°; C4-C9-C11-C12 30°, 6.42
5: C1-C2-C3-C4 179°; C3-C4-O5-C6 -100°; C4-O5-C6-C7 -165°; C3-C4-C9-O10 161°; C4-C9-C11-C12 157°, 9.49

**CCCCc1cccc([N+](=O)[O-])c1**

1: C1-C2-C3-C4 -180°; C2-C3-C4-C5 -180°; C3-C4-C5-C6 89°; C8-C9-N10-O11 0°, 0.00
2: C1-C2-C3-C4 179°; C2-C3-C4-C5 64°; C3-C4-C5-C6 74°; C8-C9-N10-O11 -179°, 0.17
3: C1-C2-C3-C4 64°; C2-C3-C4-C5 61°; C3-C4-C5-C6 73°; C8-C9-N10-O11 -179°, 1.57
4: C1-C2-C3-C4 -63°; C2-C3-C4-C5 -62°; C3-C4-C5-C6 108°; C8-C9-N10-O11 -179°, 1.72
5: C1-C2-C3-C4 65°; C2-C3-C4-C5 176°; C3-C4-C5-C6 -91°; C8-C9-N10-O11 0°, 2.33

**CO[C@@H]1CCC[C@H](Cl)[C@@H]1Cl**

1: C1-O2-C3-C4 -176°; O2 on C3 equatorial; Cl8 on C7 equatorial; Cl10 on C9 axial, 0.00
2: C1-O2-C3-C4 -70°; O2 on C3 equatorial; Cl8 on C7 equatorial; Cl10 on C9 axial, 4.17
3: C1-O2-C3-C4 31°; O2 on C3 equatorial; Cl8 on C7 equatorial; Cl10 on C9 axial, 12.56
4: C1-O2-C3-C4 -88°; O2 on C3 axial; Cl8 on C7 axial; Cl10 on C9 equatorial, 14.45